Calculated proton affinities (isolated molecules, 298.15 K, ±0.02 eV)

CC(=O)C(C)(C)CO:

ion formed           atom  proton affinity (eV)
CC(=[OH+])C(C)(C)CO  O     8.758

CC(=O)C(C)(C)C[N+](=O)[O-]:

ion formed                      atom  proton affinity (eV)
CC(=[OH+])C(C)(C)C[N+](=O)[O-]  O     8.752

CC(=O)C(C)(C)Cc1ccccc1:

ion formed                  atom  proton affinity (eV)
CC(=[OH+])C(C)(C)Cc1ccccc1  O     8.990

CC(=O)CC(C)(C)Br:

ion formed            atom  proton affinity (eV)
CC(=[OH+])CC(C)(C)Br  O     8.505

CC(=O)CC(C)(C)C(=O)O:

ion formed                atom  proton affinity (eV)
CC(=[OH+])CC(C)(C)C(=O)O  O     9.252

CC(=O)CC(C)(C)C(C)(C)C:

ion formed                  atom  proton affinity (eV)
CC(=[OH+])CC(C)(C)C(C)(C)C  O     8.822

CC(=O)CC(C)(C)C(F)(F)F:

ion formed                  atom  proton affinity (eV)
CC(=[OH+])CC(C)(C)C(F)(F)F  O     8.530

CC(=O)CC(C)(C)CN:

ion formed             atom  proton affinity (eV)
CC(=O)CC(C)(C)C[NH3+]  N     10.121

CC(=O)CC(C)(C)N:

ion formed            atom  proton affinity (eV)
CC(=O)CC(C)(C)[NH3+]  N     9.987

CC(=O)CC(C)(C)O:

ion formed           atom  proton affinity (eV)
CC(=[OH+])CC(C)(C)O  O     9.128

CC(=O)CC(C)(C)OC(C)=O:

ion formed                 atom  proton affinity (eV)
CC(=O)OC(C)(C)CC(C)=[OH+]  O     9.346
CC(=O)CC(C)(C)OC(C)=[OH+]  O     8.989

CC(=O)CC(C)(C)S(C)(=O)=O:

ion formed                    atom  proton affinity (eV)
CC(=[OH+])CC(C)(C)S(C)(=O)=O  O     9.235
CC(=O)CC(C)(C)S(C)(=O)=[OH+]  O     8.969